## Enthalpies of homolysis of C=CCC(N)CCc1ccccc1, calculated (isolated molecules, 298.15 K, machine-learned potential, ±2 kJ/mol)

bond	radicals formed	enthalpy of homolysis (kJ/mol)
C-C	vinyl radical, [CH]=C + [CH2]C(N)CCc1ccccc1	424
C-C	allyl radical, [CH2]C=C + N[CH]CCc1ccccc1	288
C-N	C=CC[CH]CCc1ccccc1 + amino radical, [NH2]	366
C-C	C=CC[CH]N + [CH2]Cc1ccccc1	349
C-C	[CH2]C(N)CC=C + benzyl radical, [CH2]c1ccccc1	331
C-C	[CH2]CC(N)CC=C + phenyl radical, [c]1ccccc1	430
C-H	[CH]=CCC(N)CCc1ccccc1 + hydrogen atom, [H]	467
C-H	C=[C]CC(N)CCc1ccccc1 + hydrogen atom, [H]	450
C-H	C=C[CH]C(N)CCc1ccccc1 + hydrogen atom, [H]	360
C-H	C=CC[C](N)CCc1ccccc1 + hydrogen atom, [H]	383
N-H	C=CCC([NH])CCc1ccccc1 + hydrogen atom, [H]	421
C-H	C=CCC(N)[CH]Cc1ccccc1 + hydrogen atom, [H]	417
C-H	C=CCC(N)C[CH]c1ccccc1 + hydrogen atom, [H]	370
C-H	C=CCC(N)CCc1[c]cccc1 + hydrogen atom, [H]	472
C-H	C=CCC(N)CCc1c[c]ccc1 + hydrogen atom, [H]	472
C-H	C=CCC(N)CCc1cc[c]cc1 + hydrogen atom, [H]	474